Conformers, computed (isolated molecules, atoms numbered as in the SMILES, hydrogens last, machine-learned potential, ±0.1 kcal/mol)

Cc1ccc([N+](=O)[O-])c(Br)c1B(O)O

conformer  shape                                                                               ΔE (kcal/mol)
1          C4-C5-N6-O7 132°; C9-C11-B12-O13 115°; C11-B12-O13-H20 179°; C11-B12-O14-H21 8°     0.00
2          C4-C5-N6-O7 -134°; C9-C11-B12-O13 92°; C11-B12-O13-H20 -6°; C11-B12-O14-H21 5°      1.78
3          C4-C5-N6-O7 -135°; C9-C11-B12-O13 94°; C11-B12-O13-H20 -180°; C11-B12-O14-H21 180°  3.29

Cc1ccc([N+](=O)[O-])c(C(F)(F)O[C@@H](C=O)P(C)C)c1

conformer  shape                                                                                                    ΔE (kcal/mol)
1          C4-C5-N6-O7 -52°; C5-C9-C10-F11 82°; C9-C10-O13-C14 -167°; C10-O13-C14-C15 92°; O13-C14-C15-O16 12°      0.00
2          C4-C5-N6-O7 126°; C5-C9-C10-F11 83°; C9-C10-O13-C14 -167°; C10-O13-C14-C15 94°; O13-C14-C15-O16 11°      0.04
3          C4-C5-N6-O7 50°; C5-C9-C10-F11 31°; C9-C10-O13-C14 -166°; C10-O13-C14-C15 91°; O13-C14-C15-O16 9°        0.28
4          C4-C5-N6-O7 130°; C5-C9-C10-F11 -151°; C9-C10-O13-C14 -176°; C10-O13-C14-C15 82°; O13-C14-C15-O16 -161°  1.14
5          C4-C5-N6-O7 129°; C5-C9-C10-F11 86°; C9-C10-O13-C14 -165°; C10-O13-C14-C15 98°; O13-C14-C15-O16 12°      1.45

Cc1ccc([N+](=O)[O-])c(NN)c1

conformer  shape                                                                                         ΔE (kcal/mol)
1          C4-C5-N6-O7 -179°; C5-C9-N10-N11 -170°; C9-N10-N11-H19 108°; hydrogen bond N10-H···O7 1.87 Å  0.00
2          C4-C5-N6-O7 2°; C5-C9-N10-N11 -172°; C9-N10-N11-H19 111°; hydrogen bond N10-H···O8 1.87 Å     0.07
3          C4-C5-N6-O7 -3°; C5-C9-N10-N11 171°; C9-N10-N11-H19 70°; hydrogen bond N10-H···O8 1.90 Å      0.69
4          C4-C5-N6-O7 35°; C5-C9-N10-N11 41°; C9-N10-N11-H19 -86°; hydrogen bond N11-H···O8 2.09 Å      5.58

Cc1ccc2[nH]ccc2c1C(=O)Nc1cccc2c1CCCN2

conformer  shape                                                            ΔE (kcal/mol)
1          C9-C10-C11-O12 133°; C10-C11-N13-C14 177°; C11-N13-C14-C15 -3°   0.00
2          C9-C10-C11-O12 -134°; C10-C11-N13-C14 -179°; C11-N13-C14-C15 9°  0.05
3          C9-C10-C11-O12 -52°; C10-C11-N13-C14 -180°; C11-N13-C14-C15 -6°  1.41
4          C9-C10-C11-O12 131°; C10-C11-N13-C14 179°; C11-N13-C14-C15 0°    1.63
5          C9-C10-C11-O12 124°; C10-C11-N13-C14 -14°; C11-N13-C14-C15 -37°  1.75